Calculated reaction enthalpies from bond strengths (gas phase, 298.15 K, bond dissociation enthalpies in kJ/mol, machine-learned potential, ±2 kJ/mol)

COC(=O)COC=CC=O + [H][H] → O=CC=CO + COC(C)=O
Broken: O-C in COC(=O)COC=CC=O 255, H-H in [H][H] 435
Formed: O-H in O=CC=CO 394, C-H in COC(C)=O 412
ΔH = 690 - 806 = -116 kJ/mol